## Bonds broken and formed, computed (isolated molecules, 298.15 K, bond dissociation enthalpies in kcal/mol, ±0.5 kcal/mol)

CC#CCN(C=O)CC(N)=O + chlorine, ClCl → hydrogen chloride, Cl + NC(=O)CN(C=O)CC#CCCl; broken H-C in CC#CCN(C=O)CC(N)=O 91.9, Cl-Cl in chlorine, ClCl 57.8; formed H-Cl in hydrogen chloride, Cl 103.0, C-Cl in NC(=O)CN(C=O)CC#CCCl 70.8; ΔH 149.7 - 173.8 = -24.1 kcal/mol

CC#CCN(C=O)CS + hydrogen fluoride, F → fluoromethane, CF + C#CCN(C=O)CS; broken C-C in CC#CCN(C=O)CS 126.6, F-H in hydrogen fluoride, F 136.3; formed C-F in fluoromethane, CF 110.3, C-H in C#CCN(C=O)CS 133.7; ΔH 262.9 - 244.0 = 18.9 kcal/mol

CC(=O)CCN(C=O)CBr + chloromethane, CCl → CCN(C=O)CBr + CC(=O)CCl; broken C-C in CC(=O)CCN(C=O)CBr 80.6, C-Cl in chloromethane, CCl 83.6; formed C-C in CCN(C=O)CBr 85.0, C-Cl in CC(=O)CCl 76.2; ΔH 164.2 - 161.2 = 3.0 kcal/mol